Distorted molecules, computed positions (Å), relaxed positions (Å), forces (eV/Å, ±0.009) and work on the way back, half of force times distance (eV). Atoms in the order of the SMILES, hydrogens last

# C[S@](=O)[C@@H]1C=CCC[C@H]1OC(F)(F)F

| atom | x (Å) | y (Å) | z (Å) | x0 (Å) | y0 (Å) | z0 (Å) | Fx (eV/Å) | Fy (eV/Å) | Fz (eV/Å) | work (eV) |
| --- | --- | --- | --- | --- | --- | --- | --- | --- | --- | --- |
| C1 | -3.194 | 0.505 | -0.459 | -3.225 | 0.570 | -0.500 | 0.351 | 1.263 | -2.456 | 0.086 |
| S2 | -1.870 | 0.758 | 0.683 | -1.917 | 0.773 | 0.713 | -0.770 | -0.935 | 0.620 | 0.020 |
| O3 | -1.696 | 2.202 | 0.811 | -1.701 | 2.232 | 0.858 | 0.064 | 1.154 | 0.052 | 0.018 |
| C4 | -0.560 | 0.161 | -0.404 | -0.552 | 0.152 | -0.354 | -0.174 | -2.397 | 4.350 | 0.119 |
| C5 | -0.749 | -1.314 | -0.580 | -0.683 | -1.320 | -0.583 | 3.261 | -0.719 | 1.935 | 0.107 |
| C6 | 0.080 | -2.232 | 0.038 | 0.066 | -2.219 | 0.060 | -2.533 | 0.953 | -1.215 | 0.011 |
| C7 | 1.072 | -1.859 | 1.050 | 1.127 | -1.861 | 1.055 | 1.969 | 1.493 | -3.927 | 0.043 |
| C8 | 1.003 | -0.463 | 1.494 | 1.027 | -0.411 | 1.515 | 2.400 | 2.451 | 1.980 | 0.113 |
| C9 | 0.684 | 0.478 | 0.431 | 0.749 | 0.520 | 0.352 | 1.452 | 2.662 | -3.920 | 0.258 |
| O10 | 1.781 | 0.314 | -0.613 | 1.839 | 0.359 | -0.591 | 0.537 | 1.697 | 0.130 | 0.055 |
| C11 | 2.326 | 1.473 | -1.110 | 2.318 | 1.492 | -1.114 | -3.024 | 0.667 | 0.995 | 0.016 |
| F12 | 2.801 | 2.329 | -0.154 | 2.824 | 2.314 | -0.187 | -0.602 | -0.935 | -0.864 | 0.014 |
| F13 | 1.383 | 2.238 | -1.867 | 1.387 | 2.191 | -1.774 | 1.304 | -1.220 | 1.538 | 0.103 |
| F14 | 3.257 | 1.165 | -1.912 | 3.283 | 1.183 | -1.962 | 1.653 | -0.389 | -1.130 | 0.046 |
| H15 | -3.368 | -0.492 | -0.798 | -3.347 | -0.481 | -0.747 | 0.173 | -0.828 | 0.157 | 0.001 |
| H16 | -2.981 | 1.132 | -1.381 | -2.979 | 1.164 | -1.378 | 0.070 | -0.644 | 0.948 | -0.009 |
| H17 | -4.104 | 0.909 | -0.112 | -4.130 | 0.950 | -0.033 | -0.900 | 0.366 | 0.973 | 0.058 |
| H18 | -0.699 | 0.636 | -1.280 | -0.635 | 0.724 | -1.279 | 0.222 | 2.038 | -2.884 | 0.095 |
| H19 | -1.381 | -1.593 | -1.344 | -1.406 | -1.651 | -1.316 | -1.350 | -0.834 | -1.402 | 0.021 |
| H20 | -0.040 | -3.282 | -0.226 | -0.063 | -3.269 | -0.173 | 0.094 | 0.223 | 0.105 | 0.003 |
| H21 | 2.070 | -2.051 | 0.602 | 2.102 | -2.042 | 0.597 | -0.339 | 0.135 | 0.082 | -0.005 |
| H22 | 1.076 | -2.399 | 1.866 | 1.065 | -2.527 | 1.917 | -0.391 | -3.302 | 3.939 | 0.314 |
| H23 | 2.026 | -0.051 | 2.031 | 1.940 | -0.098 | 2.017 | -2.496 | -1.265 | -1.268 | 0.146 |
| H24 | 0.212 | -0.312 | 2.195 | 0.205 | -0.302 | 2.226 | -0.545 | -0.156 | 0.959 | 0.016 |
| H25 | 0.734 | 1.586 | 0.667 | 0.704 | 1.557 | 0.679 | -0.426 | -1.477 | 0.301 | 0.030 |

Sum of the work: 1.681 eV. Energy above the relaxed shape: 1.692 eV

# C=CCCC(O)(O)OC(F)(F)F

| atom | x (Å) | y (Å) | z (Å) | x0 (Å) | y0 (Å) | z0 (Å) | Fx (eV/Å) | Fy (eV/Å) | Fz (eV/Å) | work (eV) |
| --- | --- | --- | --- | --- | --- | --- | --- | --- | --- | --- |
| C1 | 2.573 | -0.595 | -0.029 | 2.554 | -0.556 | -0.024 | 0.002 | 1.183 | 0.572 | 0.024 |
| C2 | 1.536 | -1.348 | -0.322 | 1.564 | -1.394 | -0.337 | -0.066 | -2.176 | -1.415 | 0.060 |
| C3 | 0.356 | -1.656 | 0.544 | 0.360 | -1.639 | 0.522 | -0.240 | 1.278 | -0.524 | 0.016 |
| C4 | -0.980 | -1.263 | -0.175 | -0.961 | -1.255 | -0.143 | 0.794 | -0.074 | 1.627 | 0.033 |
| C5 | -1.089 | 0.235 | -0.455 | -1.116 | 0.223 | -0.444 | -0.932 | -0.330 | -0.540 | 0.012 |
| O6 | -0.219 | 0.727 | -1.414 | -0.228 | 0.735 | -1.366 | 1.038 | -0.318 | 0.909 | 0.016 |
| O7 | -2.386 | 0.449 | -0.890 | -2.383 | 0.437 | -0.910 | 0.426 | 0.319 | -0.227 | 0.001 |
| O8 | -0.908 | 0.903 | 0.827 | -0.934 | 0.879 | 0.852 | 0.165 | -1.691 | -0.102 | 0.017 |
| C9 | -0.687 | 2.190 | 0.874 | -0.705 | 2.195 | 0.894 | 0.477 | 0.738 | 0.968 | 0.007 |
| F10 | -0.969 | 2.614 | 2.103 | -0.962 | 2.625 | 2.121 | 0.025 | 0.020 | 0.249 | 0.002 |
| F11 | -1.441 | 2.879 | 0.050 | -1.466 | 2.898 | 0.045 | -0.308 | 0.719 | -0.893 | 0.013 |
| F12 | 0.600 | 2.514 | 0.657 | 0.568 | 2.509 | 0.624 | -0.105 | 0.013 | -0.282 | 0.006 |
| H13 | 3.397 | -0.407 | -0.679 | 3.404 | -0.419 | -0.677 | 0.355 | -0.221 | -0.414 | 0.002 |
| H14 | 2.541 | -0.001 | 0.863 | 2.540 | 0.004 | 0.902 | 0.153 | 0.173 | 0.492 | 0.010 |
| H15 | 1.600 | -1.956 | -1.260 | 1.608 | -1.937 | -1.276 | -0.232 | 0.658 | 0.683 | 0.000 |
| H16 | 0.356 | -2.706 | 0.753 | 0.309 | -2.704 | 0.755 | -0.151 | -0.670 | 0.030 | 0.003 |
| H17 | 0.481 | -1.139 | 1.498 | 0.466 | -1.106 | 1.466 | -0.291 | 0.037 | -0.106 | 0.004 |
| H18 | -1.802 | -1.544 | 0.500 | -1.794 | -1.537 | 0.499 | 0.132 | 0.191 | -0.412 | 0.001 |
| H19 | -1.070 | -1.817 | -1.101 | -1.085 | -1.771 | -1.095 | -0.102 | 0.148 | -0.220 | 0.004 |
| H20 | 0.704 | 0.514 | -1.101 | 0.671 | 0.501 | -1.098 | -1.137 | 0.282 | -0.531 | 0.016 |
| H21 | -2.411 | 1.320 | -1.313 | -2.407 | 1.312 | -1.309 | -0.004 | -0.276 | 0.137 | 0.001 |

Sum of the work: 0.250 eV. Energy above the relaxed shape: 0.253 eV

# C#CCC(=N)OCC(C)=O

| atom | x (Å) | y (Å) | z (Å) | x0 (Å) | y0 (Å) | z0 (Å) | Fx (eV/Å) | Fy (eV/Å) | Fz (eV/Å) | work (eV) |
| --- | --- | --- | --- | --- | --- | --- | --- | --- | --- | --- |
| C1 | -1.687 | -2.764 | -2.754 | -1.622 | -2.834 | -2.687 | 0.189 | 1.351 | 2.722 | 0.050 |
| C2 | -1.770 | -2.005 | -1.753 | -1.796 | -2.066 | -1.776 | -0.059 | -4.271 | -5.637 | 0.196 |
| C3 | -2.017 | -1.095 | -0.721 | -1.962 | -1.133 | -0.670 | 2.060 | -0.145 | 2.120 | 0.113 |
| C4 | -0.657 | -0.700 | -0.118 | -0.648 | -0.704 | -0.063 | -0.547 | 1.709 | 2.105 | 0.052 |
| N5 | 0.528 | -0.985 | -0.423 | 0.529 | -0.979 | -0.429 | -0.395 | -1.156 | -1.675 | 0.001 |
| O6 | -0.886 | 0.118 | 1.000 | -0.891 | 0.086 | 1.005 | -1.031 | -1.129 | -1.212 | 0.018 |
| C7 | 0.212 | 0.694 | 1.588 | 0.264 | 0.682 | 1.558 | 4.094 | -2.267 | -2.640 | 0.160 |
| C8 | 0.919 | 1.690 | 0.670 | 0.858 | 1.736 | 0.635 | -3.277 | 2.030 | -1.649 | 0.175 |
| C9 | 2.294 | 2.162 | 0.997 | 2.268 | 2.142 | 0.956 | -1.258 | 2.141 | -1.250 | 0.021 |
| O10 | 0.218 | 2.179 | -0.238 | 0.221 | 2.206 | -0.276 | 1.868 | -0.868 | 1.307 | -0.034 |
| H11 | -1.508 | -3.578 | -3.483 | -1.483 | -3.512 | -3.492 | -0.278 | 1.238 | 0.907 | 0.033 |
| H12 | -2.569 | -1.570 | 0.081 | -2.577 | -1.573 | 0.115 | -0.322 | 0.083 | 0.161 | 0.004 |
| H13 | -2.509 | -0.242 | -1.065 | -2.476 | -0.231 | -1.005 | -0.834 | 1.463 | -0.355 | -0.016 |
| H14 | 0.446 | -1.602 | -1.273 | 0.505 | -1.587 | -1.242 | 0.506 | 0.659 | 0.950 | 0.035 |
| H15 | -0.058 | 1.160 | 2.438 | -0.060 | 1.169 | 2.478 | -1.148 | 1.566 | 2.865 | 0.065 |
| H16 | 1.055 | -0.039 | 1.828 | 1.018 | -0.069 | 1.791 | -1.304 | 0.348 | -0.019 | 0.019 |
| H17 | 2.877 | 1.369 | 0.697 | 2.930 | 1.320 | 0.682 | 1.905 | -1.769 | -0.328 | 0.096 |
| H18 | 2.562 | 3.061 | 0.351 | 2.536 | 3.031 | 0.395 | -0.489 | -1.136 | 1.091 | 0.047 |
| H19 | 2.369 | 2.344 | 2.049 | 2.388 | 2.319 | 2.025 | 0.324 | 0.152 | 0.536 | -0.005 |

Sum of the work: 1.031 eV. Energy above the relaxed shape: 1.019 eV

# C[S@](=O)/C=C\[C@H]1C[C@H]1N

| atom | x (Å) | y (Å) | z (Å) | x0 (Å) | y0 (Å) | z0 (Å) | Fx (eV/Å) | Fy (eV/Å) | Fz (eV/Å) | work (eV) |
| --- | --- | --- | --- | --- | --- | --- | --- | --- | --- | --- |
| C1 | -2.419 | -0.663 | -2.386 | -2.445 | -0.674 | -2.365 | -2.010 | -0.917 | 0.936 | 0.041 |
| S2 | -1.722 | -1.437 | -0.912 | -1.745 | -1.448 | -0.901 | -1.625 | -1.323 | 0.999 | 0.031 |
| O3 | -2.874 | -2.192 | -0.208 | -2.857 | -2.188 | -0.257 | 1.751 | 1.236 | -1.299 | 0.049 |
| C4 | -1.512 | 0.040 | -0.002 | -1.531 | 0.056 | 0.006 | 0.274 | 0.706 | 0.537 | 0.005 |
| C5 | -0.330 | 0.486 | 0.464 | -0.346 | 0.497 | 0.442 | -0.574 | 0.527 | -0.396 | 0.012 |
| C6 | 0.975 | -0.101 | 0.174 | 0.956 | -0.140 | 0.212 | -1.104 | -1.058 | 0.799 | 0.046 |
| C7 | 2.137 | 0.737 | -0.101 | 2.156 | 0.735 | -0.091 | 0.762 | 1.175 | 0.207 | 0.007 |
| C8 | 2.046 | 0.050 | 1.231 | 2.063 | 0.046 | 1.228 | 0.885 | -0.992 | -0.382 | 0.010 |
| N9 | 1.774 | 0.856 | 2.359 | 1.784 | 0.873 | 2.369 | 0.738 | 1.133 | 0.665 | 0.017 |
| H10 | -1.716 | -0.008 | -2.822 | -1.706 | -0.013 | -2.812 | 0.786 | 0.643 | -0.549 | 0.000 |
| H11 | -2.708 | -1.504 | -3.035 | -2.710 | -1.474 | -3.053 | 0.206 | 0.463 | 0.081 | 0.006 |
| H12 | -3.349 | -0.129 | -2.057 | -3.336 | -0.125 | -2.067 | 0.835 | -0.379 | -0.351 | 0.006 |
| H13 | -2.435 | 0.563 | 0.239 | -2.459 | 0.564 | 0.245 | 0.062 | -0.202 | -0.021 | -0.001 |
| H14 | -0.316 | 1.407 | 1.060 | -0.323 | 1.408 | 1.028 | -0.070 | -0.434 | -0.224 | 0.004 |
| H15 | 0.942 | -1.070 | -0.282 | 0.936 | -1.101 | -0.281 | 0.017 | -0.248 | -0.265 | 0.004 |
| H16 | 2.854 | 0.372 | -0.806 | 2.865 | 0.378 | -0.821 | 0.230 | 0.003 | -0.253 | 0.003 |
| H17 | 1.969 | 1.815 | -0.086 | 1.985 | 1.802 | -0.082 | 0.170 | -0.349 | -0.038 | 0.004 |
| H18 | 2.691 | -0.845 | 1.370 | 2.698 | -0.823 | 1.362 | -0.469 | 0.644 | -0.214 | 0.006 |
| H19 | 1.374 | 0.346 | 3.128 | 1.382 | 0.328 | 3.119 | -0.072 | -0.212 | 0.067 | 0.001 |
| H20 | 2.633 | 1.314 | 2.703 | 2.633 | 1.295 | 2.718 | -0.790 | -0.416 | -0.303 | 0.002 |

Sum of the work: 0.253 eV. Energy above the relaxed shape: 0.258 eV

# Sc1cccnc1Cl

| atom | x (Å) | y (Å) | z (Å) | x0 (Å) | y0 (Å) | z0 (Å) | Fx (eV/Å) | Fy (eV/Å) | Fz (eV/Å) | work (eV) |
| --- | --- | --- | --- | --- | --- | --- | --- | --- | --- | --- |
| S1 | -0.236 | -1.462 | -2.282 | -0.181 | -1.344 | -2.329 | 2.446 | 0.297 | -1.407 | 0.118 |
| C2 | 0.018 | -0.346 | -1.020 | -0.023 | -0.465 | -0.821 | -1.376 | 1.189 | 6.539 | 0.608 |
| C3 | -1.113 | -0.109 | -0.087 | -1.168 | -0.294 | -0.043 | -2.534 | -6.415 | -3.980 | 0.576 |
| C4 | -1.059 | 0.324 | 1.232 | -1.091 | 0.395 | 1.156 | -8.402 | -3.566 | -4.610 | 0.183 |
| C5 | 0.005 | 0.879 | 1.359 | 0.138 | 0.903 | 1.551 | 8.164 | 9.623 | 11.565 | 1.769 |
| N6 | 1.114 | 0.811 | 0.821 | 1.247 | 0.750 | 0.825 | 6.012 | -0.821 | -2.966 | 0.419 |
| C7 | 1.149 | 0.058 | -0.180 | 1.160 | 0.090 | -0.312 | 1.174 | -1.168 | -7.652 | 0.493 |
| Cl8 | 2.657 | 0.029 | -1.210 | 2.645 | -0.072 | -1.193 | -0.151 | -0.205 | 1.064 | 0.020 |
| H9 | 1.094 | -1.274 | -2.818 | 1.100 | -1.244 | -2.695 | -1.957 | -0.341 | 0.611 | 0.027 |
| H10 | -1.981 | -0.935 | -0.414 | -2.108 | -0.704 | -0.385 | 1.387 | 2.899 | 0.755 | 0.258 |
| H11 | -1.858 | 0.718 | 1.743 | -1.967 | 0.535 | 1.772 | -2.090 | -0.286 | 1.307 | 0.159 |
| H12 | 0.376 | 1.567 | 2.305 | 0.249 | 1.450 | 2.477 | -2.673 | -1.208 | -1.227 | 0.135 |

Sum of the work: 4.763 eV. Energy above the relaxed shape: 4.794 eV

# CC/C(CC(=O)O)=N/O

| atom | x (Å) | y (Å) | z (Å) | x0 (Å) | y0 (Å) | z0 (Å) | Fx (eV/Å) | Fy (eV/Å) | Fz (eV/Å) | work (eV) |
| --- | --- | --- | --- | --- | --- | --- | --- | --- | --- | --- |
| C1 | -0.840 | -1.894 | -0.594 | -0.840 | -1.894 | -0.594 | -0.030 | -0.026 | -0.028 | 0.000 |
| C2 | 0.586 | -1.553 | -0.167 | 0.586 | -1.553 | -0.167 | 0.045 | 0.189 | 0.180 | 0.000 |
| C3 | 0.705 | -0.134 | 0.290 | 0.705 | -0.134 | 0.290 | 1.203 | -0.067 | 4.332 | 0.000 |
| C4 | 0.426 | 0.975 | -0.690 | 0.426 | 0.975 | -0.690 | 0.114 | -0.043 | 0.379 | 0.000 |
| C5 | -0.988 | 1.533 | -0.574 | -0.988 | 1.533 | -0.574 | -0.040 | 0.016 | -0.017 | 0.000 |
| O6 | -1.788 | 1.477 | -1.464 | -1.788 | 1.477 | -1.464 | 0.012 | -0.001 | 0.007 | 0.000 |
| O7 | -1.286 | 2.106 | 0.600 | -1.286 | 2.106 | 0.600 | 0.037 | 0.004 | 0.043 | 0.000 |
| N8 | 1.067 | 0.066 | 1.635 | 1.034 | 0.048 | 1.513 | -1.651 | -1.459 | -6.184 | 0.418 |
| O9 | 1.080 | 1.435 | 1.830 | 1.080 | 1.435 | 1.830 | 0.320 | 0.702 | 1.198 | 0.000 |
| H10 | -0.891 | -2.921 | -0.950 | -0.891 | -2.921 | -0.950 | -0.001 | 0.000 | 0.001 | 0.000 |
| H11 | -1.526 | -1.789 | 0.246 | -1.526 | -1.789 | 0.246 | -0.002 | 0.003 | 0.004 | 0.000 |
| H12 | -1.189 | -1.241 | -1.394 | -1.189 | -1.241 | -1.394 | 0.006 | -0.001 | 0.005 | 0.000 |
| H13 | 1.267 | -1.698 | -1.010 | 1.267 | -1.698 | -1.010 | -0.001 | -0.015 | -0.010 | 0.000 |
| H14 | 0.914 | -2.204 | 0.641 | 0.914 | -2.204 | 0.641 | 0.011 | -0.032 | 0.021 | 0.000 |
| H15 | 0.539 | 0.606 | -1.705 | 0.539 | 0.606 | -1.705 | 0.016 | -0.044 | 0.009 | 0.000 |
| H16 | 1.133 | 1.788 | -0.520 | 1.133 | 1.788 | -0.520 | 0.002 | 0.041 | -0.008 | 0.000 |
| H17 | -0.520 | 2.044 | 1.195 | -0.520 | 2.044 | 1.195 | -0.052 | -0.005 | -0.035 | 0.000 |
| H18 | 1.347 | 1.423 | 2.752 | 1.347 | 1.423 | 2.752 | 0.011 | 0.737 | 0.103 | 0.000 |

Sum of the work: 0.418 eV. Energy above the relaxed shape: 0.470 eV